**Computed conformers (isolated molecules, atoms numbered as in the SMILES, hydrogens last, ±0.1 kcal/mol)**

CCN(C[N+](=O)[O-])NC(F)(F)c1nn(C#N)nc1N

conformer: shape | energy above the lowest (kcal/mol)
1: C1-C2-N3-C4 52°; C2-N3-C4-N5 60°; N3-C4-N5-O6 -150°; C2-N3-N8-C9 137°; N3-N8-C9-F10 178°; hydrogen bond N8-H···O7 2.20 Å | 0.00
2: C1-C2-N3-C4 155°; C2-N3-C4-N5 67°; N3-C4-N5-O6 6°; C2-N3-N8-C9 102°; N3-N8-C9-F10 -82° | 1.33
3: C1-C2-N3-C4 59°; C2-N3-C4-N5 -97°; N3-C4-N5-O6 161°; C2-N3-N8-C9 99°; N3-N8-C9-F10 -61° | 3.78
4: C1-C2-N3-C4 -77°; C2-N3-C4-N5 -99°; N3-C4-N5-O6 -170°; C2-N3-N8-C9 93°; N3-N8-C9-F10 -62° | 4.08
5: C1-C2-N3-C4 66°; C2-N3-C4-N5 154°; N3-C4-N5-O6 123°; C2-N3-N8-C9 -82°; N3-N8-C9-F10 69° | 4.25

CCN(Cc1nnsn1)c1cccc(O)c1

1: C1-C2-N3-C4 105°; C2-N3-C4-C5 90°; N3-C4-C5-N6 142°; C2-N3-C10-C11 -163°; C13-C14-O15-H27 0° | 0.00
2: C1-C2-N3-C4 102°; C2-N3-C4-C5 92°; N3-C4-C5-N6 -55°; C2-N3-C10-C11 14°; C13-C14-O15-H27 0° | 0.01
3: C1-C2-N3-C4 96°; C2-N3-C4-C5 92°; N3-C4-C5-N6 -56°; C2-N3-C10-C11 -167°; C13-C14-O15-H27 179° | 0.38
4: C1-C2-N3-C4 98°; C2-N3-C4-C5 -103°; N3-C4-C5-N6 55°; C2-N3-C10-C11 177°; C13-C14-O15-H27 180° | 0.56
5: C1-C2-N3-C4 90°; C2-N3-C4-C5 -106°; N3-C4-C5-N6 -139°; C2-N3-C10-C11 178°; C13-C14-O15-H27 -179° | 0.62

CCN(N)c1c(CO)c(NO)cc(NCC2CSC2)c1SC

1: C1-C2-N3-N4 -70°; C2-N3-N4-H28 -38°; C2-N3-C5-C6 -105°; C5-C6-C7-O8 118°; C6-C7-O8-H32 -60°; hydrogen bond N10-H···O8 2.12 Å | 0.00
2: C1-C2-N3-N4 -71°; C2-N3-N4-H28 80°; C2-N3-C5-C6 -107°; C5-C6-C7-O8 118°; C6-C7-O8-H32 -60°; hydrogen bond N10-H···O8 2.12 Å | 0.22
3: C1-C2-N3-N4 67°; C2-N3-N4-H28 -138°; C2-N3-C5-C6 -88°; C5-C6-C7-O8 -93°; C6-C7-O8-H32 -52°; hydrogen bond N4-H···O8 2.03 Å; hydrogen bond O8-H···O11 2.10 Å | 1.69
4: C1-C2-N3-N4 -67°; C2-N3-N4-H28 -35°; C2-N3-C5-C6 -99°; C5-C6-C7-O8 -122°; C6-C7-O8-H32 179°; hydrogen bond N10-H···O8 2.03 Å | 2.37
5: C1-C2-N3-N4 70°; C2-N3-N4-H28 84°; C2-N3-C5-C6 101°; C5-C6-C7-O8 43°; C6-C7-O8-H32 -54° | 3.79

CCN(N)c1cnco1

1: C1-C2-N3-N4 67°; C2-N3-N4-H15 148°; C2-N3-C5-C6 145° | 0.00
2: C1-C2-N3-N4 -65°; C2-N3-N4-H15 151°; C2-N3-C5-C6 -4° | 0.37
3: C1-C2-N3-N4 62°; C2-N3-N4-H15 147°; C2-N3-C5-C6 -12° | 0.74
4: C1-C2-N3-N4 -68°; C2-N3-N4-H15 78°; C2-N3-C5-C6 138° | 0.84
5: C1-C2-N3-N4 67°; C2-N3-N4-H15 76°; C2-N3-C5-C6 143° | 1.07

CCN(N)c1ncno1

1: C1-C2-N3-N4 70°; C2-N3-N4-H15 -112°; C2-N3-C5-N6 160° | 0.00
2: C1-C2-N3-N4 67°; C2-N3-N4-H15 -132°; C2-N3-C5-N6 -158° | 0.55
3: C1-C2-N3-N4 72°; C2-N3-N4-H15 134°; C2-N3-C5-N6 -16° | 0.56
4: C1-C2-N3-N4 68°; C2-N3-N4-H15 109°; C2-N3-C5-N6 17° | 1.06

CCN(O)[C@@H](C[C@@H]1CCCS[C@@H]1O)[C@@H]1S[C@](N)(C(N)=O)C[C@H]1NC

1: C1-C2-N3-O4 -168°; C2-N3-O4-H30 108°; C2-N3-C5-C6 71°; N3-C5-C6-C7 -143°; C5-C6-C7-C8 -171°; C6 on C7 equatorial; O13 on C12 axial | 0.00
2: C1-C2-N3-O4 -74°; C2-N3-O4-H30 125°; C2-N3-C5-C6 -84°; N3-C5-C6-C7 -93°; C5-C6-C7-C8 64°; C6 on C7 equatorial; O13 on C12 axial; hydrogen bond O13-H···O20 1.83 Å | 0.12
3: C1-C2-N3-O4 -175°; C2-N3-O4-H30 122°; C2-N3-C5-C6 60°; N3-C5-C6-C7 -102°; C5-C6-C7-C8 -69°; C6 on C7 equatorial; O13 on C12 axial | 2.42
4: C1-C2-N3-O4 -76°; C2-N3-O4-H30 142°; C2-N3-C5-C6 61°; N3-C5-C6-C7 -158°; C5-C6-C7-C8 177°; hydrogen bond O4-H···N23 2.18 Å | 5.21
5: C1-C2-N3-O4 -171°; C2-N3-O4-H30 128°; C2-N3-C5-C6 -84°; N3-C5-C6-C7 -92°; C5-C6-C7-C8 -154°; hydrogen bond N17-H···N23 2.28 Å | 7.71